## Bond dissociation enthalpy by substituent (computed, gas phase, 298.15 K, ±0.02 eV)

substituent: molecule; product; bond dissociation enthalpy (eV)
amino: Nc1ccc(C(F)(F)F)[nH]1; NC1=CC=C(C(F)(F)F)[N]1 + [H]; 3.437
acetoxy: CC(=O)Oc1ccc(C(F)(F)F)[nH]1; CC(=O)OC1=CC=C(C(F)(F)F)[N]1 + [H]; 3.931
cyclopropyl: FC(F)(F)c1ccc(C2CC2)[nH]1; FC(F)(F)C1=CC=C(C2CC2)[N]1 + [H]; 3.953
hydroxymethyl: OCc1ccc(C(F)(F)F)[nH]1; OCC1=CC=C(C(F)(F)F)[N]1 + [H]; 4.049
methyl: Cc1ccc(C(F)(F)F)[nH]1; CC1=CC=C(C(F)(F)F)[N]1 + [H]; 4.055
ethynyl: C#Cc1ccc(C(F)(F)F)[nH]1; C#CC1=CC=C(C(F)(F)F)[N]1 + [H]; 4.078
trifluoromethyl: FC(F)(F)c1ccc(C(F)(F)F)[nH]1; FC(F)(F)C1=CC=C(C(F)(F)F)[N]1 + [H]; 4.299
acetyl: CC(=O)c1ccc(C(F)(F)F)[nH]1; CC(=O)C1=CC=C(C(F)(F)F)[N]1 + [H]; 4.314

vinyl: C=CCC(=O)N(C)CC=C; [CH2]C=C + C=CCN(C)[C]=O; 3.064
mercapto: C=CCN(C)C(=O)CS; C=CCN(C)[C]=O + [CH2]S; 3.407
acetyl: C=CCN(C)C(=O)CC(C)=O; C=CCN(C)[C]=O + [CH2]C(C)=O; 3.505
chloro: C=CCN(C)C(=O)CCl; C=CCN(C)[C]=O + [CH2]Cl; 3.543
nitro: C=CCN(C)C(=O)C[N+](=O)[O-]; C=CCN(C)[C]=O + [CH2][N+](=O)[O-]; 3.557
bromo: C=CCN(C)C(=O)CBr; C=CCN(C)[C]=O + [CH2]Br; 3.624
hydroxy: C=CCN(C)C(=O)CO; C=CCN(C)[C]=O + [CH2]O; 3.692
hydroxymethyl: C=CCN(C)C(=O)CCO; C=CCN(C)[C]=O + [CH2]CO; 3.854

dimethylamino: CN(C)c1ccc(OS(=O)(=O)O)o1; CN(C)c1c[c]c(OS(=O)(=O)O)o1 + [H]; 5.275
acetoxy: CC(=O)Oc1ccc(OS(=O)(=O)O)o1; CC(=O)Oc1c[c]c(OS(=O)(=O)O)o1 + [H]; 5.291
bromo: O=S(=O)(O)Oc1ccc(Br)o1; O=S(=O)(O)Oc1[c]cc(Br)o1 + [H]; 5.295
hydroxymethyl: O=S(=O)(O)Oc1ccc(CO)o1; O=S(=O)(O)Oc1[c]cc(CO)o1 + [H]; 5.300
H: 2-sulfooxyfuran (O=S(=O)(O)Oc1ccco1); O=S(=O)(O)Oc1[c]cco1 + [H]; 5.300
formyl: O=Cc1ccc(OS(=O)(=O)O)o1; O=Cc1c[c]c(OS(=O)(=O)O)o1 + [H]; 5.301
methoxycarbonyl: COC(=O)c1ccc(OS(=O)(=O)O)o1; COC(=O)c1c[c]c(OS(=O)(=O)O)o1 + [H]; 5.305
methylsulfonyl: CS(=O)(=O)c1ccc(OS(=O)(=O)O)o1; CS(=O)(=O)c1c[c]c(OS(=O)(=O)O)o1 + [H]; 5.309